## Calculated conformers (gas phase, atoms numbered as in the SMILES, hydrogens last, from a machine-learned potential, ±0.4 kJ/mol)

### CC(C)CC(=S)OCC(F)F

| conformer | shape | energy above the lowest (kJ/mol) |
| --- | --- | --- |
| 1 | C1-C2-C4-C5 -58°; C2-C4-C5-S6 -77°; C4-C5-O7-C8 -176°; C5-O7-C8-C9 177°; O7-C8-C9-F10 -67° | 0.0 |
| 2 | C1-C2-C4-C5 -176°; C2-C4-C5-S6 75°; C4-C5-O7-C8 180°; C5-O7-C8-C9 -84°; O7-C8-C9-F10 -178° | 0.2 |
| 3 | C1-C2-C4-C5 -61°; C2-C4-C5-S6 116°; C4-C5-O7-C8 178°; C5-O7-C8-C9 -178°; O7-C8-C9-F10 -175° | 0.2 |
| 4 | C1-C2-C4-C5 -59°; C2-C4-C5-S6 -74°; C4-C5-O7-C8 -176°; C5-O7-C8-C9 -85°; O7-C8-C9-F10 -178° | 1.2 |
| 5 | C1-C2-C4-C5 -61°; C2-C4-C5-S6 116°; C4-C5-O7-C8 179°; C5-O7-C8-C9 85°; O7-C8-C9-F10 179° | 1.3 |

### N/C(=N/c1ccccc1)c1ccsc1B(O)O

| conformer | shape | energy above the lowest (kJ/mol) |
| --- | --- | --- |
| 1 | H18-N1-C2-N3 -13°; C2-N3-C4-C5 -130°; N1-C2-C10-C11 52°; S13-C14-B15-O16 -138°; C14-B15-O16-H27 -176° | 0.0 |
| 2 | H18-N1-C2-N3 -153°; C2-N3-C4-C5 -133°; N1-C2-C10-C11 63°; S13-C14-B15-O16 180°; C14-B15-O16-H27 -8°; hydrogen bond O16-H···N3 2.18 Å | 2.7 |
| 3 | H18-N1-C2-N3 166°; C2-N3-C4-C5 65°; N1-C2-C10-C11 -111°; S13-C14-B15-O16 -159°; C14-B15-O16-H27 2° | 8.7 |
| 4 | H18-N1-C2-N3 -13°; C2-N3-C4-C5 -131°; N1-C2-C10-C11 54°; S13-C14-B15-O16 -153°; C14-B15-O16-H27 -175° | 11.3 |

### N/C(=N\c1ccccc1)c1ccsc1B(O)O

| conformer | shape | energy above the lowest (kJ/mol) |
| --- | --- | --- |
| 1 | H18-N1-C2-N3 -13°; C2-N3-C4-C5 85°; N1-C2-C10-C11 19°; S13-C14-B15-O16 -11°; C14-B15-O16-H27 177°; hydrogen bond O17-H···N3 1.72 Å | 0.0 |
| 2 | H18-N1-C2-N3 -158°; C2-N3-C4-C5 78°; N1-C2-C10-C11 19°; S13-C14-B15-O16 168°; C14-B15-O16-H27 1°; hydrogen bond O16-H···N3 1.72 Å | 0.2 |
| 3 | H18-N1-C2-N3 -156°; C2-N3-C4-C5 118°; N1-C2-C10-C11 28°; S13-C14-B15-O16 -20°; C14-B15-O16-H27 -6°; hydrogen bond O17-H···N3 1.75 Å | 14.6 |
| 4 | H18-N1-C2-N3 142°; C2-N3-C4-C5 69°; N1-C2-C10-C11 145°; S13-C14-B15-O16 179°; C14-B15-O16-H27 5° | 20.0 |